Calculated electron affinities of radicals (isolated molecules, 298.15 K, from a machine-learned potential, ±0.5 kcal/mol):

radical	anion	electron affinity (kcal/mol)
CC(=O)CC(C)(C)C1CC[N]C1	CC(=O)CC(C)(C)C1CC[N-]C1	25.1
CC(=O)[CH]C(C)(C)C1CCNC1	CC(=O)[CH-]C(C)(C)C1CCNC1	45.0
[CH2]C(=O)CC(C)(C)C1CCNC1	[CH2-]C(=O)CC(C)(C)C1CCNC1	47.1
[CH2]C(=O)OC=C=Cc1ccc(Cl)cc1	[CH2-]C(=O)OC=C=Cc1ccc(Cl)cc1	55.0